Bond lengths and angles of C=C(C)[C@@H](C#N)CF (computed, gas phase, atoms numbered as in the SMILES, hydrogens last):

| bond | length (Å) |
| --- | --- |
| C1=C2 | 1.332 |
| C2-C3 | 1.498 |
| C2-C4 | 1.515 |
| C4-C5 | 1.469 |
| C5#N6 | 1.156 |
| C4-C7 | 1.528 |
| C7-F8 | 1.378 |

| angle | value (degrees) |
| --- | --- |
| C1-C2-C3 | 123.2 |
| C1-C2-C4 | 119.7 |
| C3-C2-C4 | 117.1 |
| C2-C4-C5 | 110.8 |
| C2-C4-C7 | 113.0 |
| C5-C4-C7 | 107.6 |
| C4-C5-N6 | 178.0 |
| C4-C7-F8 | 108.8 |